**Proton affinities (computed, isolated molecules, 298.15 K, from a machine-learned potential, ±0.5 kcal/mol)**

CC(=O)c1c[nH]c(-c2ccccc2)n1:

ion formed: atom, proton affinity (kcal/mol)
- CC(=O)c1c[nH]c(-c2ccccc2)[nH+]1: N, 229.9

O=C1OC(O)CC1C1CC1:

- OC1CC(C2CC2)C(=[OH+])O1: O, 204.3
- O=C1OC([OH2+])CC1C1CC1: O, 185.5